# Geometry and vibrations (calculated, gas phase, Å, at the energy minimum)

## N[C@]12CCCS[C@H]1[C@@H](Sc1ccnnc1CCO)CCCN2, C15H24N4OS2

Harmonic vibrations (cm^-1): 13, 25, 48, 61, 88, 100, 121, 135, 144, 175, 180, 205, 220, 238, 244, 257, 267, 275, 287, 309, 339, 356, 373, 386, 408, 421, 442, 467, 492, 497, 520, 552, 573, 583, 613, 626, 657, 708, 713, 752, 770, 778, 809, 820, 845, 853, 862, 879, 887, 906, 917, 927, 936, 953, 978, 986, 1000, 1051, 1061, 1064, 1067, 1074, 1095, 1101, 1112, 1115, 1129, 1151, 1159, 1166, 1196, 1201, 1209, 1215, 1225, 1227, 1228, 1267, 1269, 1284, 1286, 1313, 1322, 1326, 1359, 1369, 1372, 1377, 1390, 1391, 1395, 1401, 1404, 1418, 1449, 1456, 1464, 1469, 1481, 1482, 1488, 1495, 1510, 1520, 1527, 1575, 1593, 1643, 2984, 3006, 3010, 3013, 3030, 3033, 3035, 3036, 3051, 3057, 3060, 3075, 3082, 3088, 3092, 3099, 3102, 3106, 3182, 3198, 3469, 3556, 3560, 3741
Zero-point energy: 1026 kJ/mol
Entropy at 298.15 K (vibrations below 60 cm^-1 counted as 60): 624.7 J/(mol K)
Rotational constants (GHz): 0.422, 0.163, 0.154

46
N[C@]12CCCS[C@H]1[C@@H](Sc1ccnnc1CCO)CCCN2
C 1.377 -1.915 1.601
S -0.161 1.014 1.238
H -0.651 -3.072 3.616
H 0.571 -3.798 0.990
H 1.257 -3.810 2.601
H -2.234 -1.694 2.748
C -1.588 -1.380 0.845
H -3.700 -1.204 1.089
H 2.419 4.260 -3.104
C 2.590 2.747 -0.997
H -1.347 -3.918 2.242
S 2.319 -0.261 -0.273
C -2.888 0.740 1.579
N 1.404 2.445 -3.080
H 0.844 -1.296 -2.606
C 1.009 -0.232 -2.702
C 0.919 -1.307 0.270
H 2.282 2.457 0.010
H 3.665 2.557 -1.068
H 0.019 -0.049 -4.613
C 0.651 -3.222 1.911
C 1.868 1.863 -1.973
C -2.881 -0.551 0.773
C -0.401 -0.530 0.316
N -1.686 -2.555 -0.035
C 2.334 4.232 -1.204
C -0.738 -3.053 2.529
N 0.739 1.758 -4.007
H -3.870 1.211 1.488
H 2.445 -2.127 1.521
H -2.003 1.948 0.025
H 0.806 -2.118 -0.449
C 0.551 0.458 -3.820
H -0.659 -0.244 -0.710
C -1.823 1.694 1.073
H 1.256 4.421 -1.162
H -1.810 2.622 1.643
C 1.685 0.483 -1.733
O 2.886 4.730 -2.403
H 2.802 4.786 -0.393
N -1.377 -1.778 2.221
H -2.718 0.537 2.637
H -1.853 -2.250 -0.988
H -2.498 -3.102 0.232
H 1.246 -1.189 2.404
H -3.059 -0.309 -0.279

## N[C@]12CCCS[C@@H]1[C@H](Sc1ccnnc1CCO)CCCN2, C15H24N4OS2

Harmonic vibrations (cm^-1): 15, 26, 43, 60, 89, 111, 115, 126, 132, 162, 181, 184, 224, 238, 252, 267, 274, 299, 300, 307, 330, 341, 358, 382, 409, 424, 435, 441, 449, 472, 504, 551, 555, 566, 628, 654, 688, 701, 710, 714, 782, 788, 805, 816, 841, 847, 854, 863, 883, 898, 923, 935, 960, 963, 984, 991, 1023, 1028, 1042, 1064, 1070, 1075, 1082, 1088, 1102, 1110, 1138, 1139, 1160, 1176, 1201, 1204, 1208, 1219, 1228, 1241, 1246, 1259, 1267, 1286, 1300, 1312, 1318, 1320, 1328, 1336, 1338, 1365, 1382, 1383, 1398, 1402, 1404, 1410, 1449, 1454, 1468, 1474, 1482, 1483, 1489, 1494, 1498, 1504, 1530, 1574, 1590, 1662, 2982, 3009, 3011, 3018, 3026, 3035, 3036, 3038, 3054, 3064, 3076, 3080, 3084, 3084, 3089, 3090, 3110, 3128, 3187, 3205, 3500, 3553, 3581, 3858
Zero-point energy: 1026 kJ/mol
Entropy at 298.15 K (vibrations below 60 cm^-1 counted as 60): 628.4 J/(mol K)
Rotational constants (GHz): 0.383, 0.168, 0.134

46
N[C@]12CCCS[C@@H]1[C@H](Sc1ccnnc1CCO)CCCN2
H -0.703 -0.969 -6.065
C -1.455 -1.716 -0.972
H 2.214 -0.508 3.908
C -1.572 -2.612 -2.060
H -0.050 1.521 4.251
H -1.721 0.496 0.441
C -0.783 2.127 -0.523
N -2.502 -3.564 -2.106
H -1.177 2.826 0.222
H 2.301 1.000 4.794
C 1.682 2.694 -0.120
H 1.746 -1.290 1.938
H 0.055 -0.067 5.013
H -3.996 -3.117 0.731
C -1.253 -1.575 -4.297
H -2.312 -1.323 0.980
C -0.699 0.756 0.166
C 0.513 2.683 -1.097
H 2.513 3.230 -0.579
C -2.336 -1.912 0.075
H 3.139 1.256 0.130
H -1.527 2.058 -1.318
H 3.356 1.197 2.560
C -3.278 -2.928 -0.055
H 0.321 3.701 -1.445
C 2.271 1.249 2.658
C 0.125 0.834 1.462
S -0.185 -0.502 -1.052
H -0.618 -3.528 -3.708
H 1.419 3.252 0.787
H 0.322 -2.209 -3.000
C 1.669 0.666 1.367
H -0.060 1.842 1.847
C 1.841 0.517 3.929
H 0.814 2.094 -1.965
S -0.547 -0.260 2.744
H 1.991 2.304 2.736
H -2.231 -1.939 -4.622
N 2.159 -0.694 1.232
H 1.860 -1.054 0.334
C -0.684 -2.535 -3.267
O -0.336 -1.531 -5.381
C 0.332 0.505 4.129
H -1.378 -0.583 -3.853
N 2.133 1.335 0.162
N -3.373 -3.725 -1.111

## N[C@]12CCCS[C@@H]1CNCC2, C8H16N2S

Harmonic vibrations (cm^-1): 127, 145, 207, 237, 271, 286, 309, 330, 342, 358, 388, 431, 473, 531, 543, 590, 694, 728, 774, 813, 844, 856, 876, 890, 916, 936, 991, 998, 1013, 1040, 1063, 1078, 1093, 1115, 1156, 1178, 1187, 1199, 1217, 1241, 1271, 1286, 1319, 1346, 1348, 1366, 1372, 1382, 1385, 1397, 1404, 1469, 1475, 1486, 1486, 1492, 1495, 1501, 1640, 3005, 3007, 3014, 3032, 3035, 3050, 3054, 3055, 3062, 3079, 3106, 3107, 3107, 3484, 3501, 3574
Zero-point energy: 638 kJ/mol
Entropy at 298.15 K (vibrations below 60 cm^-1 counted as 60): 404.2 J/(mol K)
Rotational constants (GHz): 1.630, 0.845, 0.661

27
N[C@]12CCCS[C@@H]1CNCC2
H -2.274 -2.648 -0.476
C 0.164 -0.138 -0.466
H 0.271 2.252 2.062
H -1.287 0.943 -1.416
C -2.436 -1.023 0.907
H 2.327 1.201 1.717
H -2.030 -1.584 1.752
H 1.966 -0.603 -1.546
C 1.692 -0.218 -0.559
H 0.152 2.554 0.328
N -0.304 0.736 -1.541
C 0.513 1.850 1.078
C -0.188 0.505 0.886
H -0.198 0.272 -2.435
H 2.061 1.823 -1.115
H 3.434 1.043 -0.334
H -3.522 -1.055 0.974
S -1.976 0.717 1.101
H -0.118 -2.006 -1.483
C -0.426 -1.555 -0.535
H 0.021 -2.160 0.260
H -2.411 -1.073 -1.237
H 2.056 -0.939 0.180
C -1.945 -1.609 -0.408
C 2.348 1.139 -0.317
N 1.960 1.752 0.950
H 0.150 -0.176 1.675

## N[C@]12COCO[C@H]1[C@@H]([N+](=O)[O-])[C@@H](C(=O)c1nnco1)C2, C10H12N4O6

Harmonic vibrations (cm^-1): 31, 44, 61, 82, 97, 126, 154, 164, 188, 211, 226, 246, 265, 284, 316, 348, 390, 408, 429, 453, 479, 487, 524, 595, 602, 652, 662, 693, 727, 759, 797, 812, 843, 865, 871, 891, 933, 951, 966, 977, 984, 991, 1014, 1018, 1046, 1088, 1094, 1099, 1125, 1145, 1149, 1170, 1194, 1218, 1242, 1256, 1262, 1284, 1301, 1305, 1328, 1336, 1355, 1363, 1366, 1388, 1405, 1412, 1413, 1438, 1494, 1497, 1520, 1549, 1571, 1617, 1658, 1779, 2963, 2973, 3024, 3065, 3074, 3100, 3134, 3166, 3166, 3303, 3492, 3580
Zero-point energy: 641 kJ/mol
Entropy at 298.15 K (vibrations below 60 cm^-1 counted as 60): 542.1 J/(mol K)
Rotational constants (GHz): 0.753, 0.240, 0.223

32
N[C@]12COCO[C@H]1[C@@H]([N+](=O)[O-])[C@@H](C(=O)c1nnco1)C2
H -3.741 -0.797 0.637
C 0.971 -0.122 -0.273
O -2.378 -2.204 1.238
O 0.300 1.925 1.538
O -1.918 0.059 1.019
H 4.734 3.912 0.838
C 3.999 3.255 0.412
N -0.766 -1.561 -2.055
N -0.340 1.971 0.500
O 2.493 -0.359 1.572
H -0.195 1.317 -1.444
H -2.288 0.279 -1.002
C -2.888 -0.907 1.323
N 3.368 3.389 -0.703
H -1.645 -1.567 -2.559
O 3.668 2.140 1.097
C -0.988 -1.457 -0.618
C -0.226 0.835 -0.474
C 2.080 0.311 0.659
H -3.188 -0.738 2.351
N 2.530 2.275 -0.787
C -1.486 -0.036 -0.325
C -1.991 -2.480 -0.095
C 2.745 1.587 0.285
H -0.286 -2.424 -2.279
H 1.439 -0.195 -1.257
O -1.109 2.859 0.183
H 0.982 -2.309 -0.207
H -1.563 -3.482 -0.107
C 0.358 -1.471 0.100
H 0.206 -1.535 1.176
H -2.877 -2.471 -0.745

## N[C@]12CSC[C@H]1SC[C@H]2Oc1cccnn1, C10H13N3OS2

Harmonic vibrations (cm^-1): 40, 50, 64, 75, 130, 146, 186, 220, 234, 275, 290, 307, 356, 387, 406, 474, 509, 532, 555, 574, 599, 632, 670, 704, 744, 754, 767, 798, 805, 826, 851, 909, 911, 932, 940, 942, 979, 1007, 1025, 1031, 1055, 1068, 1084, 1089, 1117, 1128, 1151, 1183, 1192, 1218, 1238, 1246, 1256, 1263, 1294, 1302, 1334, 1361, 1374, 1395, 1430, 1476, 1479, 1495, 1507, 1603, 1637, 1659, 3065, 3070, 3078, 3089, 3093, 3119, 3137, 3154, 3197, 3209, 3222, 3474, 3557
Zero-point energy: 603 kJ/mol
Entropy at 298.15 K (vibrations below 60 cm^-1 counted as 60): 502.0 J/(mol K)
Rotational constants (GHz): 1.072, 0.241, 0.215

29
N[C@]12CSC[C@H]1SC[C@H]2Oc1cccnn1
H -1.471 -0.895 4.341
N -0.457 1.455 -2.178
S 0.634 -1.762 3.503
H -1.176 2.189 0.265
C 1.671 1.301 -3.913
C 0.610 0.736 -1.892
C -0.618 1.468 0.852
C -1.168 -1.459 3.461
O 0.656 0.066 -0.726
H -1.390 -0.048 -0.478
H 2.573 0.013 -2.431
N -0.569 -2.266 0.522
H 1.762 -1.362 1.422
S -1.493 1.105 2.409
C 1.730 0.617 -2.731
C 0.512 2.047 -4.176
C 0.946 -0.875 1.952
H 0.371 1.868 1.069
H -1.680 -2.420 3.470
H -2.430 -1.025 1.757
H 0.399 2.609 -5.091
H 1.221 0.155 2.166
H 0.092 -2.368 -0.239
C -1.476 -0.705 2.170
H 2.482 1.273 -4.626
C -0.363 -0.972 1.155
C -0.500 0.135 0.123
H -0.356 -3.001 1.189
N -0.510 2.121 -3.343

## N[C@]12CSC[C@H]1SC[C@@H]2Oc1cccnn1, C10H13N3OS2

Harmonic vibrations (cm^-1): 38, 56, 65, 80, 122, 160, 198, 229, 237, 282, 310, 348, 358, 387, 395, 491, 511, 534, 548, 598, 623, 636, 688, 694, 745, 746, 754, 783, 814, 826, 847, 871, 895, 918, 940, 941, 985, 1006, 1020, 1030, 1039, 1056, 1059, 1081, 1118, 1147, 1166, 1183, 1197, 1217, 1232, 1239, 1249, 1265, 1286, 1299, 1331, 1340, 1363, 1399, 1430, 1475, 1480, 1494, 1495, 1602, 1636, 1643, 3061, 3076, 3081, 3086, 3111, 3120, 3145, 3148, 3197, 3209, 3222, 3497, 3594
Zero-point energy: 603 kJ/mol
Entropy at 298.15 K (vibrations below 60 cm^-1 counted as 60): 498.2 J/(mol K)
Rotational constants (GHz): 1.165, 0.233, 0.225

29
N[C@]12CSC[C@H]1SC[C@@H]2Oc1cccnn1
C -0.489 -3.543 -2.987
C -1.305 1.813 1.845
S 1.095 -0.146 2.477
H -2.225 2.172 1.390
H 1.672 3.412 1.672
H -1.528 1.020 2.554
H 0.101 -1.959 1.205
N -1.255 -3.286 -1.942
C 0.607 -2.748 -3.356
H -0.355 3.198 -0.078
C 1.057 1.353 1.447
C 0.025 -1.431 -1.496
N -0.445 2.234 -0.378
C -0.237 -0.986 1.548
S -0.489 3.186 2.708
C 1.196 2.632 2.266
H -1.627 -0.242 0.048
H 1.844 1.289 0.696
O 0.282 -0.348 -0.740
H -1.099 -1.132 2.195
C 0.881 -1.652 -2.587
C -0.598 -0.094 0.369
H 1.699 -0.975 -2.782
H 1.783 2.477 3.168
H -0.762 -4.423 -3.550
H 0.281 2.039 -1.055
C -0.325 1.351 0.767
H 1.206 -3.002 -4.219
N -0.990 -2.211 -1.182